Computed proton affinities of O=C1CCCC1CF (gas phase, 298.15 K, from a machine-learned potential, ±0.02 eV)

ion formed	atom	proton affinity (eV)
[OH+]=C1CCCC1CF	O	8.651